Computed acidities (isolated molecules, 298.15 K, ±0.4 kcal/mol):

C#CC1CCCCC1=O

| ion formed | atom | deprotonation enthalpy (kcal/mol) |
| --- | --- | --- |
| C#C[C-]1CCCCC1=O | C | 352.4 |
| C#CC1CCC[CH-]C1=O | C | 365.0 |
| [C-]#CC1CCCCC1=O | C | 371.0 |

CN(C)C=CO

| ion formed | atom | deprotonation enthalpy (kcal/mol) |
| --- | --- | --- |
| CN(C)C=C[O-] | O | 359.3 |